Geometry (calculated, gas phase, Å, at the energy minimum)

**CN(c1ccccc1)[C@H]1CCCCC[C@H]2CCCO[C@]21S(N)(=O)=O, C18H28N2O3S**

52
CN(c1ccccc1)[C@H]1CCCCC[C@H]2CCCO[C@]21S(N)(=O)=O C18H28N2O3S
C 2.724 0.291 0.268
N 1.462 0.716 -0.320
C 1.539 1.441 -1.515
C 2.787 1.837 -2.028
C 2.880 2.609 -3.180
C 1.745 3.016 -3.866
C 0.504 2.639 -3.366
C 0.394 1.873 -2.214
C 0.315 -0.167 -0.095
C 0.605 -1.594 -0.614
C -0.036 -1.838 -1.979
C -1.513 -2.219 -1.910
C -2.398 -1.358 -1.006
C -2.232 -1.622 0.507
C -1.744 -0.483 1.429
C -2.167 -0.825 2.872
C -1.219 -1.829 3.512
C 0.185 -1.274 3.459
O 0.577 -1.032 2.103
C -0.223 -0.154 1.361
S 0.022 1.566 2.070
N -0.406 2.530 0.811
O -0.970 1.839 3.071
O 1.400 1.699 2.421
H 3.295 1.163 0.579
H 3.328 -0.301 -0.427
H 2.513 -0.298 1.153
H 3.698 1.542 -1.533
H 3.860 2.889 -3.540
H 1.822 3.612 -4.763
H -0.401 2.946 -3.872
H -0.596 1.633 -1.860
H -0.494 0.250 -0.678
H 0.289 -2.350 0.100
H 1.685 -1.706 -0.694
H 0.091 -0.945 -2.596
H 0.498 -2.640 -2.493
H -1.921 -2.206 -2.923
H -1.595 -3.253 -1.562
H -2.272 -0.297 -1.236
H -3.434 -1.581 -1.266
H -3.219 -1.878 0.895
H -1.627 -2.515 0.664
H -2.267 0.428 1.124
H -2.178 0.077 3.476
H -3.184 -1.217 2.849
H -1.499 -2.007 4.551
H -1.245 -2.790 2.995
H 0.924 -1.977 3.834
H 0.261 -0.349 4.036
H -0.939 3.313 1.164
H 0.378 2.795 0.230

Rotational constants (GHz): 0.360, 0.196, 0.161

**CN(c1ccccc1)[C@H]1CCCCC[C@H]2CCCO[C@@]21S(N)(=O)=O, C18H28N2O3S**

52
CN(c1ccccc1)[C@H]1CCCCC[C@H]2CCCO[C@@]21S(N)(=O)=O C18H28N2O3S
C -2.501 -0.557 -1.452
N -1.591 0.382 -0.804
C -2.152 1.635 -0.478
C -1.407 2.627 0.182
C -1.967 3.861 0.477
C -3.276 4.163 0.115
C -4.015 3.197 -0.551
C -3.471 1.950 -0.842
C -0.592 -0.185 0.129
C -1.101 -1.477 0.795
C -0.617 -1.755 2.238
C 0.239 -3.011 2.417
C 1.695 -2.905 1.976
C 1.870 -2.379 0.554
C 1.863 -0.836 0.495
C 3.298 -0.336 0.296
C 3.364 1.175 0.186
C 2.453 1.603 -0.938
O 1.109 1.181 -0.685
C 0.850 -0.193 -0.476
S 0.916 -1.000 -2.132
N 0.243 0.080 -3.158
O 0.080 -2.160 -2.101
O 2.289 -1.123 -2.521
H -2.832 -0.141 -2.404
H -1.978 -1.482 -1.660
H -3.391 -0.772 -0.853
H -0.373 2.448 0.426
H -1.362 4.599 0.984
H -3.703 5.128 0.342
H -5.035 3.401 -0.846
H -4.091 1.230 -1.349
H -0.486 0.542 0.934
H -0.925 -2.341 0.158
H -2.182 -1.357 0.845
H -1.506 -1.883 2.857
H -0.101 -0.885 2.651
H -0.237 -3.827 1.865
H 0.216 -3.300 3.470
H 2.245 -2.259 2.668
H 2.148 -3.895 2.057
H 1.111 -2.817 -0.090
H 2.824 -2.719 0.151
H 1.544 -0.453 1.469
H 3.712 -0.786 -0.606
H 3.889 -0.695 1.142
H 3.036 1.648 1.115
H 4.382 1.510 -0.019
H 2.809 1.193 -1.887
H 2.379 2.685 -1.025
H -0.584 0.487 -2.727
H 0.913 0.802 -3.389

Rotational constants (GHz): 0.337, 0.181, 0.169

**CN(c1ccccc1)[C@H]1CCCCC[C@@H]2CCCO[C@]21S(N)(=O)=O, C18H28N2O3S**

52
CN(c1ccccc1)[C@H]1CCCCC[C@@H]2CCCO[C@]21S(N)(=O)=O C18H28N2O3S
C -0.938 -1.048 -2.400
N 0.050 -0.152 -1.805
C 0.294 1.032 -2.562
C -0.472 1.375 -3.678
C -0.171 2.517 -4.420
C 0.887 3.336 -4.062
C 1.657 2.996 -2.952
C 1.373 1.859 -2.213
C -0.139 0.112 -0.356
C -1.579 0.574 -0.046
C -1.752 1.746 0.944
C -1.916 1.434 2.439
C -0.626 1.332 3.262
C 0.503 0.575 2.566
C 0.020 -0.767 2.008
C 0.299 -1.946 2.938
C -0.364 -3.193 2.371
C 0.095 -3.417 0.946
O -0.126 -2.266 0.112
C 0.406 -1.035 0.546
S 2.245 -1.091 0.314
N 2.477 -1.696 -1.183
O 2.717 0.260 0.315
O 2.805 -2.043 1.224
H -0.619 -1.298 -3.410
H -1.940 -0.610 -2.461
H -0.991 -1.953 -1.809
H -1.307 0.765 -3.984
H -0.779 2.759 -5.281
H 1.119 4.219 -4.641
H 2.500 3.610 -2.668
H 2.007 1.591 -1.380
H 0.508 0.957 -0.142
H -1.966 0.937 -0.999
H -2.218 -0.267 0.238
H -0.938 2.462 0.797
H -2.659 2.266 0.631
H -2.528 2.218 2.886
H -2.505 0.519 2.541
H -0.271 2.338 3.495
H -0.861 0.861 4.220
H 1.330 0.409 3.258
H 0.912 1.202 1.777
H -1.068 -0.728 1.936
H 1.370 -2.099 3.057
H -0.116 -1.708 3.919
H -1.450 -3.072 2.384
H -0.121 -4.077 2.961
H 1.153 -3.684 0.931
H -0.476 -4.206 0.461
H 1.856 -1.212 -1.834
H 2.314 -2.694 -1.191

Rotational constants (GHz): 0.355, 0.187, 0.163

**CN(c1ccccc1)[C@H]1CCCCC[C@@H]2CCCO[C@@]21S(N)(=O)=O, C18H28N2O3S**

52
CN(c1ccccc1)[C@H]1CCCCC[C@@H]2CCCO[C@@]21S(N)(=O)=O C18H28N2O3S
C -0.220 0.898 2.866
N 0.286 0.157 1.716
C 0.802 -1.126 2.011
C 1.373 -1.919 1.002
C 1.879 -3.178 1.288
C 1.853 -3.685 2.583
C 1.310 -2.901 3.590
C 0.787 -1.640 3.315
C -0.454 0.283 0.441
C -1.945 0.596 0.618
C -2.787 -0.672 0.624
C -2.597 -1.523 -0.634
C -2.482 -0.732 -1.944
C -1.079 -0.253 -2.369
C -0.571 1.157 -1.967
C 0.284 1.712 -3.121
C 1.599 0.953 -3.230
C 2.328 1.031 -1.907
O 1.513 0.555 -0.827
C 0.247 1.148 -0.648
S 0.499 2.861 -0.004
N 1.705 2.687 1.091
O 1.018 3.732 -1.015
O -0.703 3.218 0.681
H 0.575 0.984 3.606
H -0.502 1.900 2.560
H -1.081 0.419 3.344
H 1.458 -1.526 0.001
H 2.313 -3.761 0.487
H 2.253 -4.664 2.801
H 1.277 -3.269 4.606
H 0.358 -1.076 4.127
H -0.392 -0.703 -0.010
H -2.122 1.174 1.518
H -2.286 1.239 -0.188
H -3.837 -0.381 0.705
H -2.561 -1.275 1.508
H -1.715 -2.162 -0.533
H -3.443 -2.208 -0.711
H -2.826 -1.391 -2.743
H -3.178 0.112 -1.938
H -1.079 -0.252 -3.460
H -0.340 -1.008 -2.086
H -1.425 1.823 -1.840
H -0.290 1.620 -4.043
H 0.487 2.767 -2.964
H 1.425 -0.092 -3.489
H 2.230 1.384 -4.009
H 2.641 2.059 -1.714
H 3.203 0.386 -1.884
H 2.599 2.750 0.622
H 1.614 1.791 1.569

Rotational constants (GHz): 0.322, 0.195, 0.180